**Computed reaction thermochemistry (isolated molecules, 298.15 K, ±3 kJ/mol)**

reaction: type | heat of reaction (kJ/mol) | ΔG (kJ/mol)
C=CCC=NCC(C)(C)C + BrBr = CC(C)(C)CN=CCC(Br)CBr: addition of bromine to the C=C bond | -129 | -77
C=CCC=NCC(C)(C)C + O = CC(C)(C)CN=CCCCO: addition of water to the C=C bond | -36 | 10
C=CCC=NCC(C)(C)C + [H][H] = CCCC=NCC(C)(C)C: hydrogenation of the C=C bond | -128 | -92
C=CCC=NCC(C)(C)C + ClCl = C=CCC=NCC(C)(C)CCl + Cl: chlorination of a saturated carbon | -125 | -121
C=CCC=NCC(C)(C)C + C = C=C + CCC=NCC(C)(C)C: exchange of groups with methane | 19 | 15
C=CCC=NCC(C)(C)C + ClCl = C=CC(Cl)C=NCC(C)(C)C + Cl: chlorination of a saturated carbon | -121 | -118
C=CCC=NCC(C)(C)C + Br = CC(Br)CC=NCC(C)(C)C: addition of hydrogen bromide to the C=C bond | -84 | -36
C=CCC=NCC(C)(C)C + Cl = CC(Cl)CC=NCC(C)(C)C: addition of hydrogen chloride to the C=C bond | -75 | -29